**Effects of one substituent, computed (gas phase, 298.15 K, ±0.5 kcal/mol)**

Bond dissociation enthalpy:

substituent	molecule	product	bond dissociation enthalpy (kcal/mol)
H	O=C(NCBr)c1ccccc1	O=C(N[CH]Br)c1ccccc1 + [H]	95.4
methoxycarbonyl	COC(=O)c1cccc(C(=O)NCBr)c1	COC(=O)c1cccc(C(=O)N[CH]Br)c1 + [H]	95.4
methyl	Cc1cccc(C(=O)NCBr)c1	Cc1cccc(C(=O)N[CH]Br)c1 + [H]	95.4
methylsulfonyl	CS(=O)(=O)c1cccc(C(=O)NCBr)c1	CS(=O)(=O)c1cccc(C(=O)N[CH]Br)c1 + [H]	95.6
isopropyl	CC(C)c1cccc(C(=O)NCBr)c1	CC(C)c1cccc(C(=O)N[CH]Br)c1 + [H]	95.6
tert-butyl	CC(C)(C)c1cccc(C(=O)NCBr)c1	CC(C)(C)c1cccc(C(=O)N[CH]Br)c1 + [H]	95.6
mercapto	O=C(NCBr)c1cccc(S)c1	O=C(N[CH]Br)c1cccc(S)c1 + [H]	95.8
carboxy	O=C(O)c1cccc(C(=O)NCBr)c1	O=C(O)c1cccc(C(=O)N[CH]Br)c1 + [H]	96.5

Deprotonation enthalpy:

substituent	molecule	product	deprotonation enthalpy (kcal/mol)
4-nitrophenyl	N#CCC(CN)c1ccc([N+](=O)[O-])cc1	N#C[CH-]C(CN)c1ccc([N+](=O)[O-])cc1	356.4
4-pyridyl	N#CCC(CN)c1ccncc1	N#C[CH-]C(CN)c1ccncc1	361.3
hydroxy	N#CCC(O)CN	N#C[CH-]C(O)CN	362.0
dimethylphosphino	CP(C)C(CN)CC#N	CP(C)C([CH-]C#N)CN	363.7
ethynyl	C#CC(CN)CC#N	C#CC([CH-]C#N)CN	364.6
amino	N#CCC(N)CN	N#C[CH-]C(N)CN	368.3
H	N#CCCCN	N#C[CH-]CCN	371.6

Proton affinity:

substituent	molecule	product	proton affinity (kcal/mol)
fluoro	CC(=O)ONCF	CC(=[OH+])ONCF	196.8
4-(trifluoromethyl)phenyl	CC(=O)ONCc1ccc(C(F)(F)F)cc1	CC(=[OH+])ONCc1ccc(C(F)(F)F)cc1	202.1
methylthio	CSCNOC(C)=O	CSCNOC(C)=[OH+]	203.5
phenoxy	CC(=O)ONCOc1ccccc1	CC(=[OH+])ONCOc1ccccc1	204.9
ethyl	CCCNOC(C)=O	CCCNOC(C)=[OH+]	206.5
dimethylphosphino	CC(=O)ONCP(C)C	CC(=[OH+])ONCP(C)C	207.7
acetamido	CC(=O)NCNOC(C)=O	CC(=O)NCNOC(C)=[OH+]	209.3
2-oxopropyl	CC(=O)CCNOC(C)=O	CC(=O)CCNOC(C)=[OH+]	216.4